## Acidities of CCC(C#N)CCCO (computed, gas phase, 298.15 K, ±0.5 kcal/mol)

ion formed: atom, deprotonation enthalpy (kcal/mol)
CCC(C#N)CCC[O-]: O, 364.6
CC[C-](C#N)CCCO: C, 372.2